Relaxed molecules, calculated positions (pm). Atoms in the order of the SMILES, hydrogens last

| atom | x (pm) | y (pm) | z (pm) |
| --- | --- | --- | --- |
| C1 | 31.2 | 243.3 | -51.9 |
| O2 | -17.0 | 133.2 | 21.9 |
| C3 | -156.8 | 118.3 | 7.9 |
| C4 | -197.5 | -4.5 | 87.7 |
| C5 | -117.0 | -120.5 | 35.7 |
| O6 | -150.5 | -186.9 | -59.9 |
| C7 | 15.4 | -151.1 | 107.1 |
| O8 | 26.2 | -125.4 | 225.0 |
| C9 | 122.0 | -213.0 | 23.5 |
| Si10 | 208.7 | -88.2 | -88.4 |
| H11 | -15.8 | 336.1 | -18.3 |
| H12 | 138.3 | 249.1 | -35.2 |
| H13 | 11.8 | 230.4 | -158.8 |
| H14 | -208.6 | 207.5 | 44.7 |
| H15 | -182.6 | 104.5 | -97.7 |
| H16 | -176.5 | 11.2 | 193.3 |
| H17 | -303.2 | -25.0 | 72.2 |
| H18 | 77.6 | -287.6 | -42.4 |
| H19 | 196.2 | -259.0 | 88.6 |
| H20 | 315.6 | -160.3 | -160.2 |
| H21 | 114.2 | -32.0 | -186.5 |
| H22 | 268.4 | 20.3 | -8.4 |

Bonds of each atom but hydrogen, with their lengths:
C1: O2 141.0, H11 109.3, H12 108.5, H13 109.4
O2: C1 141.0, C3 141.3
C3: O2 141.3, C4 152.0, H14 109.5, H15 109.6
C4: C3 152.0, C5 150.5, H16 108.8, H17 108.8
C5: C4 150.5, O6 121.1, C7 153.5
O6: C5 121.1
C7: C5 153.5, O8 121.2, C9 148.9
O8: C7 121.2
C9: C7 148.9, Si10 188.7, H18 109.0, H19 108.9
Si10: C9 188.7, H20 147.6, H21 147.4, H22 147.4

Double bonds: C5=O6, C7=O8

SMILES: COCCC(=O)C(=O)C[SiH3]

---

| atom | x (pm) | y (pm) | z (pm) |
| --- | --- | --- | --- |
| C1 | -195.2 | 140.6 | 323.9 |
| C2 | -95.0 | 93.4 | 222.4 |
| C3 | -66.9 | -42.6 | 207.7 |
| C4 | 27.3 | -86.6 | 115.7 |
| C5 | 96.0 | 4.6 | 35.5 |
| C6 | 195.0 | -45.4 | -63.6 |
| N7 | 237.8 | 47.3 | -169.3 |
| C8 | 157.6 | -70.4 | -205.2 |
| C9 | 18.7 | -42.1 | -253.7 |
| C10 | -72.9 | -158.9 | -230.7 |
| O11 | -41.2 | -265.3 | -184.1 |
| O12 | -199.0 | -131.5 | -269.6 |
| C13 | 68.4 | 140.2 | 49.3 |
| C14 | -26.1 | 183.7 | 141.8 |
| H15 | -151.1 | 143.1 | 423.7 |
| H16 | -230.3 | 240.8 | 300.5 |
| H17 | -281.4 | 74.2 | 327.7 |
| H18 | -119.9 | -114.7 | 268.6 |
| H19 | 46.5 | -192.6 | 104.3 |
| H20 | 270.1 | -112.4 | -23.5 |
| H21 | 335.1 | 31.5 | -191.9 |
| H22 | 208.1 | -152.7 | -253.8 |
| H23 | 17.8 | -18.4 | -360.2 |
| H24 | -22.8 | 44.5 | -202.2 |
| H25 | -250.7 | -210.9 | -251.3 |
| H26 | 120.7 | 210.8 | -13.7 |
| H27 | -46.7 | 289.6 | 151.2 |

Bonds of each atom but hydrogen, with their lengths:
C1: C2 150.2, H15 109.1, H16 108.7, H17 108.9
C2: C1 150.2, C3 139.6, C14 139.3
C3: C2 139.6, C4 138.8, H18 108.2
C4: C3 138.8, C5 139.5, H19 108.3
C5: C4 139.5, C6 148.7, C13 139.1
C6: C5 148.7, N7 147.0, C8 148.6, H20 108.3
N7: C6 147.0, C8 146.9, H21 101.1
C8: C6 148.6, N7 146.9, C9 149.8, H22 108.1
C9: C8 149.8, C10 150.2, H23 109.1, H24 109.0
C10: C9 150.2, O11 120.4, O12 134.8
O11: C10 120.4
O12: C10 134.8, H25 96.5
C13: C5 139.1, C14 139.2, H26 108.1
C14: C2 139.3, C13 139.2, H27 108.3

Double bond: C10=O11
Aromatic bonds: C2:C3, C2:C14, C3:C4, C4:C5, C5:C13, C13:C14

SMILES: Cc1ccc([C@@H]2N[C@@H]2CC(=O)O)cc1

---

| atom | x (pm) | y (pm) | z (pm) |
| --- | --- | --- | --- |
| C1 | -160.6 | -208.2 | -230.1 |
| C2 | -42.5 | -149.9 | -209.7 |
| C3 | 29.6 | -152.3 | -79.1 |
| C4 | 170.4 | -210.4 | -91.7 |
| C5 | 232.6 | -245.3 | 42.5 |
| O6 | 158.1 | -344.7 | 111.6 |
| S7 | 48.8 | 17.7 | -13.4 |
| C8 | -117.5 | 53.9 | 17.1 |
| C9 | -165.9 | 167.8 | 69.4 |
| C10 | -78.1 | 278.4 | 107.2 |
| O11 | 42.3 | 278.5 | 94.1 |
| O12 | -147.0 | 381.6 | 159.1 |
| C13 | -65.7 | 492.7 | 197.8 |
| H14 | -210.7 | -262.4 | -150.8 |
| H15 | -209.6 | -203.9 | -326.3 |
| H16 | 6.2 | -95.5 | -290.0 |
| H17 | -26.4 | -210.8 | -6.0 |
| H18 | 164.7 | -300.8 | -152.9 |
| H19 | 235.0 | -140.1 | -145.0 |
| H20 | 336.1 | -277.3 | 28.3 |
| H21 | 233.2 | -158.4 | 108.0 |
| H22 | 166.6 | -427.2 | 63.5 |
| H23 | -186.8 | -24.6 | -10.6 |
| H24 | -272.1 | 179.7 | 84.5 |
| H25 | -134.3 | 566.3 | 238.2 |
| H26 | -12.9 | 532.7 | 111.6 |
| H27 | 6.7 | 462.4 | 272.8 |

Bonds of each atom but hydrogen, with their lengths:
C1: C2 133.3, H14 108.3, H15 108.0
C2: C1 133.3, C3 149.2, H16 108.5
C3: C2 149.2, C4 152.8, S7 183.3, H17 109.1
C4: C3 152.8, C5 152.0, H18 109.3, H19 109.3
C5: C4 152.0, O6 142.1, H20 109.3, H21 108.8
O6: C5 142.1, H22 95.9
S7: C3 183.3, C8 172.9
C8: S7 172.9, C9 134.4, H23 108.3
C9: C8 134.4, C10 146.2, H24 107.9
C10: C9 146.2, O11 121.1, O12 134.5
O11: C10 121.1
O12: C10 134.5, C13 143.0
C13: O12 143.0, H25 108.4, H26 108.7, H27 108.6

Double bonds: C1=C2, C8=C9, C10=O11

SMILES: C=C[C@@H](CCO)S/C=C\C(=O)OC

---

| atom | x (pm) | y (pm) | z (pm) |
| --- | --- | --- | --- |
| N1 | -50.3 | -52.5 | -288.1 |
| C2 | 30.7 | -41.3 | -206.3 |
| C3 | 127.6 | -28.2 | -98.7 |
| Si4 | 62.6 | -95.0 | 65.4 |
| C5 | -66.3 | 22.6 | 131.4 |
| C6 | -144.3 | 111.4 | 43.8 |
| O7 | -31.2 | 162.5 | 113.5 |
| H8 | 152.9 | 77.1 | -85.4 |
| H9 | 218.6 | -81.6 | -125.8 |
| H10 | 176.3 | -100.5 | 159.1 |
| H11 | 6.8 | -230.1 | 46.4 |
| H12 | -110.2 | 2.5 | 228.7 |
| H13 | -239.6 | 147.8 | 79.9 |
| H14 | -134.0 | 105.0 | -63.8 |

Bonds of each atom but hydrogen, with their lengths:
N1: C2 115.7
C2: N1 115.7, C3 145.4
C3: C2 145.4, Si4 188.7, H8 109.1, H9 108.9
Si4: C3 188.7, C5 186.6, H10 147.4, H11 147.4
C5: Si4 186.6, C6 147.1, O7 145.3, H12 108.6
C6: C5 147.1, O7 142.3, H13 108.2, H14 108.3
O7: C5 145.3, C6 142.3

Triple bond: N1#C2

SMILES: N#CC[SiH2][C@@H]1CO1

---

| atom | x (pm) | y (pm) | z (pm) |
| --- | --- | --- | --- |
| C1 | 282.4 | -274.4 | 56.4 |
| O2 | 152.3 | -220.5 | 82.6 |
| C3 | 134.5 | -94.9 | 38.0 |
| O4 | 219.6 | -33.5 | -21.5 |
| C5 | -0.5 | -42.8 | 77.9 |
| Si6 | 19.9 | 68.6 | 230.2 |
| C7 | -74.4 | 34.3 | -28.8 |
| C8 | -13.1 | 133.9 | -105.1 |
| C9 | -86.4 | 204.5 | -199.9 |
| C10 | -221.6 | 178.5 | -218.7 |
| C11 | -283.6 | 80.3 | -142.3 |
| C12 | -210.3 | 8.8 | -48.2 |
| H13 | 281.2 | -374.3 | 98.2 |
| H14 | 301.1 | -277.4 | -50.5 |
| H15 | 358.7 | -213.5 | 104.2 |
| H16 | -60.9 | -127.8 | 109.8 |
| H17 | 90.3 | 191.7 | 190.3 |
| H18 | -114.7 | 100.7 | 280.6 |
| H19 | 97.0 | -2.0 | 334.5 |
| H20 | 91.9 | 154.5 | -91.3 |
| H21 | -37.4 | 280.7 | -258.9 |
| H22 | -278.2 | 234.0 | -292.2 |
| H23 | -388.6 | 58.9 | -155.9 |
| H24 | -259.0 | -67.9 | 10.7 |

Bonds of each atom but hydrogen, with their lengths:
C1: O2 143.2, H13 108.3, H14 108.6, H15 108.7
O2: C1 143.2, C3 134.5
C3: O2 134.5, O4 120.6, C5 150.1
O4: C3 120.6
C5: C3 150.1, Si6 189.8, C7 151.0, H16 109.0
Si6: C5 189.8, H17 147.3, H18 147.3, H19 147.7
C7: C5 151.0, C8 139.6, C12 139.6
C8: C7 139.6, C9 139.1, H20 107.9
C9: C8 139.1, C10 139.0, H21 108.1
C10: C9 139.0, C11 139.0, H22 108.1
C11: C10 139.0, C12 139.1, H23 108.0
C12: C7 139.6, C11 139.1, H24 108.3

Double bond: C3=O4
Aromatic bonds: C7:C8, C7:C12, C8:C9, C9:C10, C10:C11, C11:C12

SMILES: COC(=O)[C@@H]([SiH3])c1ccccc1

---

| atom | x (pm) | y (pm) | z (pm) |
| --- | --- | --- | --- |
| N1 | 221.4 | 72.2 | 79.2 |
| C2 | 89.3 | 95.2 | 96.9 |
| O3 | 43.7 | 208.5 | 103.3 |
| C4 | -1.5 | -26.4 | 103.6 |
| C5 | 65.8 | -152.9 | 155.4 |
| O6 | 132.4 | -210.2 | 41.1 |
| C7 | 70.2 | -168.8 | -73.2 |
| O8 | 104.9 | -206.2 | -181.1 |
| C9 | -41.5 | -71.9 | -38.0 |
| C10 | -63.1 | 34.3 | -144.6 |
| C11 | -195.4 | 107.9 | -128.6 |
| O12 | -218.6 | 155.6 | 2.5 |
| H13 | 257.7 | -20.1 | 63.6 |
| H14 | 281.3 | 151.6 | 66.1 |
| H15 | -88.2 | 2.0 | 162.4 |
| H16 | -8.1 | -224.0 | 192.3 |
| H17 | 140.8 | -135.8 | 232.0 |
| H18 | -132.5 | -132.3 | -28.8 |
| H19 | -61.2 | -14.6 | -242.2 |
| H20 | 19.9 | 105.2 | -143.6 |
| H21 | -277.8 | 39.6 | -150.2 |
| H22 | -200.1 | 189.2 | -201.5 |
| H23 | -139.6 | 202.0 | 33.5 |

Bonds of each atom but hydrogen, with their lengths:
N1: C2 135.3, H13 100.4, H14 100.3
C2: N1 135.3, O3 122.3, C4 151.9
O3: C2 122.3
C4: C2 151.9, C5 152.4, C9 154.0, H15 108.5
C5: C4 152.4, O6 144.2, H16 109.0, H17 108.6
O6: C5 144.2, C7 136.6
C7: O6 136.6, O8 119.4, C9 152.0
O8: C7 119.4
C9: C4 154.0, C7 152.0, C10 152.0, H18 109.6
C10: C9 152.0, C11 152.2, H19 109.2, H20 109.2
C11: C10 152.2, O12 141.4, H21 109.2, H22 109.3
O12: C11 141.4, H23 96.7

Double bonds: C2=O3, C7=O8

SMILES: NC(=O)[C@@H]1COC(=O)[C@@H]1CCO

---

| atom | x (pm) | y (pm) | z (pm) |
| --- | --- | --- | --- |
| N1 | -331.9 | 65.3 | -68.0 |
| C2 | -238.2 | -46.8 | -71.1 |
| C3 | -99.8 | 3.7 | -105.8 |
| C4 | -93.1 | 75.2 | -240.2 |
| O5 | 44.3 | 64.1 | -282.5 |
| C6 | 104.6 | -38.3 | -218.5 |
| O7 | 218.8 | -68.5 | -238.0 |
| C8 | 5.7 | -104.8 | -123.9 |
| C9 | 71.7 | -162.8 | 1.2 |
| C10 | 116.4 | -58.3 | 99.9 |
| C11 | 36.9 | -27.1 | 210.2 |
| C12 | 75.0 | 72.0 | 300.1 |
| C13 | 193.9 | 141.3 | 280.6 |
| C14 | 274.2 | 110.6 | 171.2 |
| C15 | 235.9 | 11.5 | 81.5 |
| H16 | -426.3 | 32.5 | -52.9 |
| H17 | -310.0 | 126.9 | 9.3 |
| H18 | -271.2 | -116.0 | -148.8 |
| H19 | -233.7 | -103.2 | 22.8 |
| H20 | -65.8 | 72.6 | -27.9 |
| H21 | -117.6 | 180.7 | -235.7 |
| H22 | -156.7 | 26.6 | -314.4 |
| H23 | -38.1 | -187.3 | -181.6 |
| H24 | 1.1 | -230.3 | 49.9 |
| H25 | 157.0 | -222.5 | -31.3 |
| H26 | -55.5 | -81.4 | 226.2 |
| H27 | 12.3 | 94.6 | 385.3 |
| H28 | 224.0 | 218.2 | 350.3 |
| H29 | 367.1 | 163.6 | 155.8 |
| H30 | 298.5 | -12.2 | -3.4 |

Bonds of each atom but hydrogen, with their lengths:
N1: C2 146.1, H16 101.1, H17 101.2
C2: N1 146.1, C3 151.4, H18 109.2, H19 109.6
C3: C2 151.4, C4 152.4, C8 152.4, H20 109.4
C4: C3 152.4, O5 144.2, H21 108.4, H22 109.1
O5: C4 144.2, C6 135.0
C6: O5 135.0, O7 119.7, C8 152.2
O7: C6 119.7
C8: C3 152.4, C6 152.2, C9 152.9, H23 109.8
C9: C8 152.9, C10 150.5, H24 109.1, H25 109.1
C10: C9 150.5, C11 139.5, C15 139.6
C11: C10 139.5, C12 139.1, H26 108.4
C12: C11 139.1, C13 139.0, H27 108.2
C13: C12 139.0, C14 139.1, H28 108.1
C14: C13 139.1, C15 139.0, H29 108.1
C15: C10 139.6, C14 139.0, H30 108.1

Double bond: C6=O7
Aromatic bonds: C10:C11, C10:C15, C11:C12, C12:C13, C13:C14, C14:C15

SMILES: NC[C@@H]1COC(=O)[C@H]1Cc1ccccc1

---

| atom | x (pm) | y (pm) | z (pm) |
| --- | --- | --- | --- |
| C1 | 9.0 | 25.3 | -271.9 |
| O2 | 45.3 | 89.0 | -150.1 |
| C3 | 21.0 | 9.8 | -42.1 |
| O4 | -112.5 | 6.8 | 7.2 |
| C5 | -10.9 | 74.2 | 84.4 |
| C6 | 27.8 | 11.2 | 215.0 |
| N7 | -25.4 | -111.7 | 235.3 |
| O8 | 103.8 | 67.5 | 291.1 |
| H9 | 35.6 | 93.5 | -351.9 |
| H10 | -98.3 | 5.8 | -274.5 |
| H11 | 63.6 | -68.4 | -284.3 |
| H12 | 68.9 | -87.8 | -44.3 |
| H13 | -17.0 | 182.2 | 85.6 |
| H14 | -10.3 | -155.2 | 324.3 |
| H15 | -100.6 | -142.2 | 176.3 |

Bonds of each atom but hydrogen, with their lengths:
C1: O2 142.2, H9 108.4, H10 109.1, H11 109.2
O2: C1 142.2, C3 136.1
C3: O2 136.1, O4 142.3, C5 145.5, H12 108.7
O4: C3 142.3, C5 144.3
C5: C3 145.5, O4 144.3, C6 150.1, H13 108.2
C6: C5 150.1, N7 135.5, O8 121.4
N7: C6 135.5, H14 100.2, H15 100.3
O8: C6 121.4

Double bond: C6=O8

SMILES: CO[C@@H]1O[C@H]1C(N)=O